Geometry and vibrations (calculated, gas phase, Å, at the energy minimum)

S[C@H]1CCC[C@@H]2OCCC[C@]12Cl, C9H15ClOS

Frequencies (harmonic, cm-1): 88, 149, 174, 183, 208, 231, 252, 282, 335, 340, 361, 387, 415, 457, 479, 504, 551, 626, 652, 771, 831, 842, 873, 876, 900, 920, 932, 958, 974, 1018, 1036, 1047, 1078, 1109, 1131, 1146, 1165, 1175, 1195, 1230, 1244, 1266, 1284, 1302, 1321, 1340, 1356, 1371, 1374, 1380, 1384, 1394, 1400, 1414, 1482, 1488, 1493, 1495, 1502, 1510, 2699, 2987, 2989, 3043, 3045, 3047, 3048, 3058, 3062, 3091, 3094, 3102, 3108, 3112, 3117
Zero-point energy: 606 kJ/mol
Entropy at 298.15 K (vibrations below 60 cm^-1 counted as 60): 430.0 J/(mol K)
Rotational constants (GHz): 0.866, 0.703, 0.604

27
S[C@H]1CCC[C@@H]2OCCC[C@]12Cl
S -2.056 -1.192 -1.916
C -0.588 -0.900 -0.889
C 0.654 -1.589 -1.447
C 1.826 -1.471 -0.477
C 2.121 -0.011 -0.159
C 0.892 0.697 0.375
O 0.582 0.112 1.631
C -0.455 0.805 2.309
C -1.752 0.744 1.527
C -1.523 1.276 0.115
C -0.340 0.577 -0.548
Cl 0.034 1.491 -2.062
H -1.611 -0.529 -2.991
H -0.843 -1.384 0.057
H 0.912 -1.136 -2.406
H 0.414 -2.634 -1.637
H 2.710 -1.945 -0.903
H 1.588 -2.001 0.447
H 2.456 0.507 -1.059
H 2.910 0.075 0.588
H 1.097 1.767 0.514
H -0.546 0.331 3.284
H -0.154 1.851 2.458
H -2.114 -0.285 1.500
H -2.515 1.342 2.027
H -2.411 1.162 -0.504
H -1.286 2.341 0.167

S[C@H]1CCCC[C@H]1CS[C@H]1CC[C@@H]2CCCC[C@@H]2C1, C17H30S2

Frequencies (harmonic, cm-1): 20, 30, 51, 78, 100, 121, 131, 163, 179, 179, 214, 253, 282, 285, 326, 333, 342, 344, 345, 360, 381, 400, 403, 458, 460, 475, 498, 567, 600, 617, 652, 677, 711, 756, 774, 809, 817, 824, 836, 856, 858, 875, 880, 891, 901, 913, 922, 946, 953, 990, 995, 997, 1010, 1014, 1042, 1055, 1059, 1066, 1090, 1097, 1111, 1117, 1123, 1132, 1142, 1150, 1151, 1181, 1183, 1224, 1228, 1239, 1256, 1262, 1265, 1279, 1287, 1299, 1306, 1308, 1320, 1335, 1341, 1344, 1352, 1354, 1367, 1370, 1372, 1374, 1381, 1386, 1387, 1388, 1393, 1393, 1404, 1412, 1420, 1472, 1482, 1487, 1489, 1491, 1495, 1495, 1496, 1497, 1503, 1510, 1510, 2675, 2997, 3006, 3009, 3012, 3016, 3017, 3019, 3021, 3024, 3026, 3027, 3028, 3031, 3038, 3039, 3045, 3050, 3059, 3061, 3066, 3066, 3067, 3073, 3076, 3080, 3086, 3086, 3096, 3100
Zero-point energy: 1169 kJ/mol
Entropy at 298.15 K (vibrations below 60 cm^-1 counted as 60): 578.6 J/(mol K)
Rotational constants (GHz): 0.593, 0.180, 0.158

49
S[C@H]1CCCC[C@H]1CS[C@H]1CC[C@@H]2CCCC[C@@H]2C1
S -2.435 2.205 0.441
C -2.864 1.666 -1.244
C -1.844 2.169 -2.265
C -2.233 1.767 -3.684
C -2.411 0.258 -3.790
C -3.471 -0.221 -2.804
C -3.190 0.163 -1.343
C -2.231 -0.788 -0.624
S -0.488 -0.737 -1.133
C 0.212 -1.687 0.259
C 1.577 -2.239 -0.149
C 2.621 -1.133 -0.283
C 2.748 -0.293 0.989
C 3.423 -1.052 2.133
C 3.544 -0.183 3.380
C 2.179 0.333 3.823
C 1.492 1.089 2.689
C 1.377 0.260 1.409
C 0.336 -0.854 1.535
H -1.207 1.665 0.448
H -3.803 2.196 -1.433
H -0.861 1.762 -2.025
H -1.774 3.254 -2.175
H -3.172 2.260 -3.958
H -1.475 2.116 -4.386
H -2.708 -0.019 -4.803
H -1.459 -0.238 -3.592
H -4.429 0.223 -3.092
H -3.595 -1.304 -2.869
H -4.127 0.024 -0.794
H -2.260 -0.558 0.441
H -2.593 -1.809 -0.760
H -0.477 -2.518 0.425
H 1.891 -2.953 0.617
H 1.488 -2.791 -1.085
H 2.341 -0.480 -1.114
H 3.589 -1.570 -0.537
H 3.387 0.569 0.762
H 2.854 -1.952 2.381
H 4.409 -1.389 1.805
H 4.020 -0.743 4.187
H 4.194 0.670 3.159
H 1.559 -0.510 4.140
H 2.284 0.985 4.691
H 0.500 1.426 3.000
H 2.075 1.988 2.468
H 1.036 0.921 0.605
H 0.603 -1.534 2.349
H -0.629 -0.418 1.804